**Isomers of C5H9NO3S (calculated, isolated molecules, 298.15 K, from a machine-learned potential, ±0.5 kcal/mol)**

isomer                        relative enthalpy (kcal/mol)
C[S@@](=O)C/C(=N\O)[C@H]1CO1  102.2
O=[N+]([O-])[C@@H]1CCCCSO1    97.4
CS(=O)(=O)C/N=C/[C@@H]1CO1    72.1
O=C(CCCO)O/N=C\S              57.5
C[S@@](=O)C(=O)CC(=O)CN       45.3
COC(=O)C(=N)C[S@@](C)=O       44.5
C[S@@](=O)C[C@@H](C=O)C(N)=O  28.5
CC(=O)O[C@@H](S)CC(N)=O       0.0